## Calculated reaction thermochemistry (isolated molecules, 298.15 K, from a machine-learned potential, ±0.7 kcal/mol)

reaction	ΔH (kcal/mol)	Gibbs energy of reaction (kcal/mol)
CCC(C)CCC(C)(C)C + ClCl → CCC(CCl)CCC(C)(C)C + Cl	-29.3	-28.3
CCC(C)CCC(C)(C)C + C → CC + CCC(C)CCC(C)C	4.6	3.2
CCC(C)CCC(C)(C)C + ClCl → CCC(C)CCC(C)(C)CCl + Cl	-29.3	-27.9
CC(=O)Oc1cc(Br)[nH]n1 + ClCl → CC(=O)Oc1n[nH]c(Br)c1Cl + Cl	-24.6	-24.2
CC(=O)Oc1cc(Br)[nH]n1 + O → CC(=O)O + Oc1cc(Br)[nH]n1	-4.2	-5.5
CC(=O)Oc1cc(Br)[nH]n1 + C → CC + O=COc1cc(Br)[nH]n1	10.4	10.2
CC(=O)Oc1cc(Br)[nH]n1 + Cl → CC(=O)Oc1cc(Cl)[nH]n1 + Br	1.2	1.2
CC(=O)OCC(=O)CC(O)F + CN → CN=C(COC(C)=O)CC(O)F + O	-1.0	0.4
CC(=O)OCC(=O)CC(O)F + O → CC(=O)OCC(O)(O)CC(O)F	-7.3	4.9
CC(=O)OCC(=O)CC(O)F + CO → COC(O)(COC(C)=O)CC(O)F	-11.5	2.0
CC(=O)OCC(=O)CC(O)F + C → CC + O=COCC(=O)CC(O)F	12.4	11.5
CC(C)(C)CC(F)C1CO1 + O → CC(C)(C)CC(F)C(O)CO	-23.8	-12.7
CC(C)(C)CC(F)C1CO1 + ClCl → CC(C)(C)CC(F)C1(Cl)CO1 + Cl	-31.0	-29.9
CC(C)(C)CC(F)C1CO1 + ClCl → CC(C)(C)C(Cl)C(F)C1CO1 + Cl	-28.2	-27.3
CC(C)(C)CC(F)C1CO1 + C → CC(C)(C)CCF + CC1CO1	5.3	2.7
CC(=O)C=CN=[N+]=[N-] + C → CC=CN=[N+]=[N-] + CC=O	10.5	8.3
CC(=O)C=CN=[N+]=[N-] + C#N → CC(O)(C#N)C=CN=[N+]=[N-]	-7.2	4.3
CC(=O)C=CN=[N+]=[N-] + Br → CC(=O)C(Br)CN=[N+]=[N-]	-10.4	0.4
CC(=O)C=CN=[N+]=[N-] + O → CC(=O)C(O)CN=[N+]=[N-]	-7.6	4.3
O=[N+]([O-])c1cc2ccc(F)cc2o1 + O[N+](=O)[O-] → O=[N+]([O-])c1cc2cc([N+](=O)[O-])c(F)cc2o1 + O	-21.2	-19.9
O=[N+]([O-])c1cc2ccc(F)cc2o1 + ClCl → O=[N+]([O-])c1cc2ccc(F)c(Cl)c2o1 + Cl	-24.0	-23.5
O=[N+]([O-])c1cc2ccc(F)cc2o1 + 3 [H][H] → Nc1cc2ccc(F)cc2o1 + 2 O	-117.3	-114.1
O=[N+]([O-])c1cc2ccc(F)cc2o1 + ClCl → O=[N+]([O-])c1cc2cc(Cl)c(F)cc2o1 + Cl	-25.4	-24.9
O=C(OCF)C(O)C(F)(F)F + O → O=C(O)C(O)C(F)(F)F + OCF	-0.6	-1.8
O=C(OCF)C(O)C(F)(F)F + C → CC(F)(F)F + O=C(CO)OCF	-3.1	-5.1
O=C(OCF)C(O)C(F)(F)F → O=C(OCF)C(=O)C(F)(F)F + [H][H]	31.1	22.0
O=C(OCF)C(O)C(F)(F)F + ClCl → O=C(OCF)C(O)(Cl)C(F)(F)F + Cl	-25.8	-24.8
Fc1nc(Br)co1 + Cl → Fc1nc(Cl)co1 + Br	0.9	0.9
Fc1nc(Br)co1 + O[N+](=O)[O-] → O=[N+]([O-])c1oc(F)nc1Br + O	-19.0	-17.8
Fc1nc(Br)co1 + ClCl → Fc1nc(Br)c(Cl)o1 + Cl	-24.1	-23.7